# Tautomers (calculated, isolated molecules, 298.15 K, ±1.4 to 3 kJ/mol)

tautomer A: tautomer B; ΔH (A to B) (kJ/mol); ΔG (A to B) (kJ/mol); B at equilibrium (%)
N#CC1=CC(=S)CC(Br)=N1: N#Cc1cc(S)cc(Br)n1; -96.1; -94.9; >99
N#Cc1cc(=S)cc(Br)[nH]1: N#Cc1cc(S)cc(Br)n1; -43.1; -43.8; >99
CCc1cccc(CC=C(O)O)c1: CCc1cccc(CCC(=O)O)c1; -105.1; -103.8; >99
C=C(O)Oc1nc(C(F)(F)F)cs1: CC(=O)Oc1nc(C(F)(F)F)cs1; -99.8; -103.3; >99
OC(=CCl)OCS: O=C(CCl)OCS; -95.5; -95.5; >99
NCCN=C(O)OCS: NCCNC(=O)OCS; -81.4; -82.7; >99
C#CC(C=[N+]([O-])O)C(O)=NCN: C#CC(C[N+](=O)[O-])C(=O)NCN; -111.1; -112.1; >99
C#CC(C=[N+]([O-])O)C(=O)NCN: C#CC(C[N+](=O)[O-])C(=O)NCN; -52.1; -53.1; >99
C#CC(C=[N+]([O-])O)=C(O)NCN: C#CC(C[N+](=O)[O-])C(=O)NCN; -70.8; -71.7; >99
C#CC(C[N+](=O)[O-])C(O)=NCN: C#CC(C[N+](=O)[O-])C(=O)NCN; -56.2; -58.7; >99
CS(=O)(=O)C1COC(O)=C1c1ccc(C#N)cc1: CS(=O)(=O)C1COC(=O)C1c1ccc(C#N)cc1; -64.3; -64.6; >99
C1=NNC2=NCCC(CCCc3cscn3)CC2=N1: c1nnc2c(n1)CC(CCCc1cscn1)CCN2; -49.0; -47.0; >99
C=C(O)SCC1CC1: CC(=O)SCC1CC1; -88.9; -90.8; >99
C=C(O)Oc1csc(SC)n1: CSc1nc(OC(C)=O)cs1; -101.7; -105.6; >99
C=C(O)Oc1cnc([N+](=O)[O-])cn1: CC(=O)Oc1cnc([N+](=O)[O-])cn1; -89.7; -94.1; >99
C=C(O)N=C1OC(N)=CC1=CC: C=Cc1cc(N)oc1NC(C)=O; -78.9; -81.6; >99
C=C(O)N=C1OC(=N)CC1=CC: C=Cc1cc(N)oc1NC(C)=O; -64.9; -67.1; >99
C=CC1=C(N=C(C)O)OC(=N)C1: C=Cc1cc(N)oc1NC(C)=O; -29.2; -33.4; >99
C=CC1CC(=N)OC1=NC(C)=O: C=Cc1cc(N)oc1NC(C)=O; -16.5; -18.0; >99